Enthalpies of isomers, computed (isolated molecules, 298.15 K)

C8H13N (±0.19 kcal/mol)

{"isomer": "C=C(C)[C@H]1N[C@H]1C(=C)C", "delta_h_relative_to_the_lowest_isomer_listed_kcal_per_mol": 0.0}
{"isomer": "C=C(C)[C@@H]1N[C@H]1C(=C)C", "delta_h_relative_to_the_lowest_isomer_listed_kcal_per_mol": 0.8}

C7H9NO2 (±0.5 kcal/mol)

{"isomer": "NC(=O)/C=C/C=C/[C@@H]1CO1", "delta_h_relative_to_the_lowest_isomer_listed_kcal_per_mol": 0.0}
{"isomer": "OCc1ccccc1NO", "delta_h_relative_to_the_lowest_isomer_listed_kcal_per_mol": 1.1}
{"isomer": "CC#C[C@@H]1N[C@H]1OC(C)=O", "delta_h_relative_to_the_lowest_isomer_listed_kcal_per_mol": 19.2}

C12H12F2N2O3 (±0.8 kcal/mol)

{"isomer": "CC(=O)N(c1cccc(/C=N/O)c1C=O)C(C)(F)F", "delta_h_relative_to_the_lowest_isomer_listed_kcal_per_mol": 0.0}
{"isomer": "C#COC(=O)[C@@H]1NC[C@@H](CC(F)F)[C@@]1(C)C(=O)C#N", "delta_h_relative_to_the_lowest_isomer_listed_kcal_per_mol": 40.1}

C8H7ClN2O2 (±0.2 kcal/mol)

{"isomer": "O/N=C(\\Cl)c1ccccc1/C=N/O", "delta_h_relative_to_the_lowest_isomer_listed_kcal_per_mol": 0.0}
{"isomer": "O/N=C\\c1ccccc1/C(Cl)=N/O", "delta_h_relative_to_the_lowest_isomer_listed_kcal_per_mol": 2.4}
{"isomer": "O/N=C/c1ccccc1/C(Cl)=N\\O", "delta_h_relative_to_the_lowest_isomer_listed_kcal_per_mol": 2.4}
{"isomer": "O/N=C\\c1ccccc1/C(Cl)=N\\O", "delta_h_relative_to_the_lowest_isomer_listed_kcal_per_mol": 5.2}

C7H10O3 (±0.2 kcal/mol)

{"isomer": "O=C(O)C/C(=C\\O)C1CC1", "delta_h_relative_to_the_lowest_isomer_listed_kcal_per_mol": 0.0}
{"isomer": "O=C(O)C/C(=C/O)C1CC1", "delta_h_relative_to_the_lowest_isomer_listed_kcal_per_mol": 0.8}

C7H13FN2O (±0.2 kcal/mol)

{"isomer": "CC(=O)N(C)[C@@H]1CNC[C@H]1F", "delta_h_relative_to_the_lowest_isomer_listed_kcal_per_mol": 0.0}
{"isomer": "CC(=O)N(C)[C@@H]1CNC[C@@H]1F", "delta_h_relative_to_the_lowest_isomer_listed_kcal_per_mol": 1.5}

C13H23NO (±0.2 kcal/mol)

{"isomer": "C1CC[C@@H]2N[C@@H]3CCCC[C@H]3OC[C@H]2C1", "delta_h_relative_to_the_lowest_isomer_listed_kcal_per_mol": 0.0}
{"isomer": "C1CC[C@@H]2N[C@@H]3CCCC[C@@H]3OC[C@H]2C1", "delta_h_relative_to_the_lowest_isomer_listed_kcal_per_mol": 1.6}
{"isomer": "C1CC[C@@H]2N[C@H]3CCCC[C@@H]3OC[C@@H]2C1", "delta_h_relative_to_the_lowest_isomer_listed_kcal_per_mol": 3.9}
{"isomer": "C1CC[C@@H]2N[C@@H]3CCCC[C@@H]3OC[C@@H]2C1", "delta_h_relative_to_the_lowest_isomer_listed_kcal_per_mol": 7.1}

C5H10O2S (±0.4 kcal/mol)

{"isomer": "O=C(O)CCCCS", "delta_h_relative_to_the_lowest_isomer_listed_kcal_per_mol": 0.0}
{"isomer": "CSC/C=C/COO", "delta_h_relative_to_the_lowest_isomer_listed_kcal_per_mol": 93.9}